Calculated acidities (isolated molecules, 298.15 K, machine-learned potential, ±2 kJ/mol)

O=[N+]([O-])OC=CCO:

ion formed             atom  deprotonation enthalpy (kJ/mol)
O=[N+]([O-])OC=CC[O-]  O     1515

NCCC=CC(=O)CN:

ion formed         atom  deprotonation enthalpy (kJ/mol)
N[CH-]C(=O)C=CCCN  C     1497
[NH-]CC(=O)C=CCCN  N     1586
[NH-]CCC=CC(=O)CN  N     1608

O=CCC=CCc1ccccc1:

ion formed            atom  deprotonation enthalpy (kJ/mol)
O=C[CH-]C=CCc1ccccc1  C     1459

CC(=O)CC(CC(=O)O)c1ccccc1:

ion formed                     atom  deprotonation enthalpy (kJ/mol)
CC(=O)CC(CC(=O)[O-])c1ccccc1   O     1408
CC(=O)[CH-]C(CC(=O)O)c1ccccc1  C     1417
CC(=O)CC([CH-]C(=O)O)c1ccccc1  C     1500

C#Cc1ccc2ccc(S(C)(=O)=O)nc2c1:

ion formed                          atom  deprotonation enthalpy (kJ/mol)
C#Cc1ccc2ccc(S([CH2-])(=O)=O)nc2c1  C     1503
[C-]#Cc1ccc2ccc(S(C)(=O)=O)nc2c1    C     1504

CSc1ccc2nc(N)[nH]c2c1:

ion formed                 atom  deprotonation enthalpy (kJ/mol)
CSc1ccc2nc(N)[n-]c2c1      N     1403
CSc1ccc2nc([NH-])[nH]c2c1  N     1443

COCNS(=O)(=O)c1cccc(F)c1:

ion formed                   atom  deprotonation enthalpy (kJ/mol)
COC[N-]S(=O)(=O)c1cccc(F)c1  N     1405

COC(=O)CN=CCN(C)C:

ion formed             atom  deprotonation enthalpy (kJ/mol)
COC(=O)[CH-]N=CCN(C)C  C     1489